Computed vibrations (gas phase, harmonic)

CCc1ccc(S(=O)(=O)Nc2cnccn2)nn1, C10H11N5O2S:

Frequencies (harmonic, cm-1): 18, 20, 29, 42, 67, 138, 148, 156, 198, 230, 273, 279, 306, 329, 358, 368, 411, 424, 452, 516, 536, 574, 583, 615, 630, 648, 683, 700, 772, 792, 797, 822, 852, 864, 866, 948, 959, 987, 989, 1007, 1028, 1057, 1076, 1084, 1089, 1107, 1158, 1179, 1183, 1208, 1216, 1254, 1274, 1279, 1326, 1356, 1386, 1391, 1413, 1438, 1448, 1460, 1492, 1506, 1516, 1519, 1590, 1594, 1614, 1627, 3042, 3060, 3108, 3126, 3134, 3187, 3196, 3204, 3223, 3223, 3549
Zero-point energy: 5.908 eV
Entropy at 298.15 K (vibrations below 60 cm^-1 counted as 60): 534.3 J/(mol K)
Rotational constants (GHz): 0.499, 0.315, 0.231

CCc1ccc(SCOC)c(NCc2nnno2)c1, C12H16N4O2S:

Frequencies (harmonic, cm-1): 19, 28, 29, 40, 43, 50, 70, 118, 136, 145, 174, 184, 212, 222, 250, 287, 303, 338, 358, 392, 422, 429, 465, 486, 535, 550, 621, 655, 661, 676, 684, 692, 702, 744, 754, 778, 794, 829, 867, 920, 936, 963, 976, 989, 992, 1034, 1044, 1068, 1086, 1090, 1096, 1135, 1143, 1160, 1183, 1212, 1218, 1249, 1273, 1284, 1311, 1313, 1317, 1341, 1348, 1365, 1412, 1419, 1437, 1466, 1467, 1476, 1485, 1491, 1496, 1498, 1503, 1514, 1520, 1549, 1579, 1622, 1651, 3007, 3011, 3037, 3043, 3074, 3077, 3085, 3116, 3120, 3122, 3135, 3150, 3170, 3182, 3204, 3537
Zero-point energy: 7.591 eV
Entropy at 298.15 K (vibrations below 60 cm^-1 counted as 60): 597.1 J/(mol K)
Rotational constants (GHz): 0.394, 0.281, 0.217

CCc1ccc2c(C=O)nnc(F)c2c1, C11H9FN2O:

Frequencies (harmonic, cm-1): 42, 67, 77, 143, 169, 178, 195, 221, 254, 320, 360, 384, 414, 429, 458, 510, 547, 560, 634, 659, 682, 711, 734, 793, 805, 807, 864, 906, 914, 993, 1014, 1023, 1071, 1081, 1083, 1098, 1167, 1188, 1233, 1275, 1300, 1349, 1358, 1364, 1402, 1413, 1420, 1450, 1454, 1495, 1506, 1515, 1529, 1604, 1613, 1672, 1761, 2998, 3042, 3046, 3091, 3122, 3127, 3176, 3201, 3243
Zero-point energy: 4.917 eV
Entropy at 298.15 K (vibrations below 60 cm^-1 counted as 60): 466.2 J/(mol K)
Rotational constants (GHz): 0.886, 0.468, 0.315

CCc1ccc2c(/N=C/c3nnns3)cncc2c1, C13H11N5S:

Frequencies (harmonic, cm-1): 30, 35, 49, 52, 83, 130, 135, 174, 188, 212, 249, 275, 307, 342, 356, 407, 436, 461, 501, 523, 556, 580, 586, 616, 649, 666, 674, 706, 722, 730, 788, 794, 811, 852, 859, 888, 915, 939, 940, 960, 977, 994, 995, 1040, 1081, 1083, 1097, 1144, 1178, 1201, 1242, 1256, 1270, 1289, 1292, 1300, 1333, 1350, 1366, 1401, 1415, 1422, 1454, 1458, 1487, 1495, 1505, 1514, 1544, 1612, 1617, 1667, 1677, 3039, 3043, 3086, 3095, 3119, 3122, 3155, 3166, 3170, 3176, 3209
Zero-point energy: 6.095 eV
Entropy at 298.15 K (vibrations below 60 cm^-1 counted as 60): 537.8 J/(mol K)
Rotational constants (GHz): 0.728, 0.152, 0.131

CCc1ccc2c(c1)[C@@H](Cl)[C@@H]2COP(C)C, C13H18ClOP:

Frequencies (harmonic, cm-1): 29, 41, 50, 55, 84, 94, 117, 152, 164, 188, 205, 220, 234, 256, 284, 285, 309, 350, 354, 390, 415, 472, 519, 564, 601, 650, 688, 705, 714, 730, 749, 792, 797, 830, 840, 864, 866, 898, 908, 918, 947, 969, 972, 991, 1008, 1067, 1076, 1091, 1106, 1130, 1147, 1185, 1198, 1207, 1240, 1253, 1272, 1299, 1310, 1320, 1324, 1328, 1359, 1376, 1408, 1413, 1454, 1462, 1466, 1466, 1482, 1495, 1497, 1504, 1510, 1518, 1638, 1656, 3023, 3025, 3028, 3038, 3042, 3075, 3084, 3085, 3112, 3118, 3119, 3120, 3126, 3131, 3132, 3167, 3176, 3199
Zero-point energy: 7.645 eV
Entropy at 298.15 K (vibrations below 60 cm^-1 counted as 60): 564.9 J/(mol K)
Rotational constants (GHz): 0.507, 0.321, 0.225

CCc1ccc2c(c1)CC[C@@H]2C(C)C, C14H20:

Frequencies (harmonic, cm-1): 29, 50, 77, 98, 136, 181, 206, 221, 242, 254, 270, 289, 323, 354, 407, 434, 464, 499, 543, 553, 618, 636, 705, 755, 780, 792, 830, 843, 884, 903, 915, 932, 954, 965, 976, 989, 996, 1024, 1027, 1077, 1091, 1112, 1122, 1157, 1161, 1190, 1201, 1217, 1237, 1263, 1272, 1297, 1302, 1313, 1328, 1340, 1353, 1363, 1375, 1387, 1406, 1411, 1423, 1464, 1486, 1494, 1495, 1500, 1503, 1506, 1512, 1514, 1518, 1530, 1626, 1662, 2979, 3013, 3026, 3027, 3034, 3036, 3040, 3054, 3081, 3090, 3100, 3105, 3108, 3112, 3116, 3117, 3117, 3155, 3162, 3180
Zero-point energy: 8.307 eV
Entropy at 298.15 K (vibrations below 60 cm^-1 counted as 60): 488.1 J/(mol K)
Rotational constants (GHz): 1.488, 0.379, 0.339